# Bond lengths and angles of CCO[C@@H]1CS[C@@H](C(=O)Nc2csnn2)N1, calculated (isolated molecules, atoms numbered as in the SMILES, hydrogens last)

| bond | length (Å) |
| --- | --- |
| C1-C2 | 1.508 |
| C2-O3 | 1.422 |
| O3-C4 | 1.399 |
| C4-C5 | 1.529 |
| C5-S6 | 1.811 |
| S6-C7 | 1.864 |
| C7-C8 | 1.516 |
| C8=O9 | 1.216 |
| C8-N10 | 1.361 |
| N10-C11 | 1.389 |
| C11:C12 | 1.371 |
| C12:S13 | 1.687 |
| S13:N14 | 1.670 |
| N14:N15 | 1.289 |
| C7-N16 | 1.433 |
| N16-C4 | 1.448 |
| N15:C11 | 1.363 |
| C1-H17 | 1.089 |
| C1-H18 | 1.088 |
| C1-H19 | 1.088 |
| C2-H20 | 1.096 |
| C2-H21 | 1.091 |
| C4-H22 | 1.096 |
| C5-H23 | 1.088 |
| C5-H24 | 1.087 |
| C7-H25 | 1.089 |
| N10-H26 | 1.007 |
| C12-H27 | 1.074 |
| N16-H28 | 1.016 |

| angle | value (degrees) |
| --- | --- |
| C1-C2-O3 | 107.8 |
| C2-O3-C4 | 113.3 |
| O3-C4-C5 | 107.0 |
| O3-C4-N16 | 110.8 |
| C5-C4-N16 | 108.9 |
| C4-C5-S6 | 105.8 |
| C5-S6-C7 | 91.5 |
| S6-C7-C8 | 108.4 |
| S6-C7-N16 | 108.6 |
| C8-C7-N16 | 109.8 |
| C7-C8-O9 | 122.3 |
| C7-C8-N10 | 114.1 |
| O9-C8-N10 | 123.5 |
| C8-N10-C11 | 124.9 |